Acidities, computed (isolated molecules, 298.15 K, ±0.5 kcal/mol)

NCC1C=CCCC1

ion formed       atom  deprotonation enthalpy (kcal/mol)
[NH-]CC1C=CCCC1  N     394.0

NCC1CC=CCC1

ion formed       atom  deprotonation enthalpy (kcal/mol)
[NH-]CC1CC=CCC1  N     394.0

O=CC1CC=CCC1

ion formed       atom  deprotonation enthalpy (kcal/mol)
O=C[C-]1CC=CCC1  C     362.6

O=[N+]([O-])C1C=CCCC1

ion formed                atom  deprotonation enthalpy (kcal/mol)
O=[N+]([O-])[C-]1C=CCCC1  C     344.5

OC1C=CCCC1

ion formed     atom  deprotonation enthalpy (kcal/mol)
[O-]C1C=CCCC1  O     374.2

OCC1CC=CCC1

ion formed      atom  deprotonation enthalpy (kcal/mol)
[O-]CC1CC=CCC1  O     373.3

OCC1CCC=CC1F

ion formed       atom  deprotonation enthalpy (kcal/mol)
[O-]CC1CCC=CC1F  O     370.4

OCCC1CC=CCC1

ion formed       atom  deprotonation enthalpy (kcal/mol)
[O-]CCC1CC=CCC1  O     374.0

C#CN1C=CNC=C1

ion formed        atom  deprotonation enthalpy (kcal/mol)
C#CN1C=C[N-]C=C1  N     356.6
[C-]#CN1C=CNC=C1  C     376.1

C1=CN(C2CC2)C=CN1

ion formed            atom  deprotonation enthalpy (kcal/mol)
C1=CN(C2CC2)C=C[N-]1  N     363.2